**Enthalpies of isomers (calculated, gas phase, 298.15 K, ±0.5 kcal/mol)**

C4H5F3O4

isomer	relative enthalpy (kcal/mol)
O=C(O)C[C@H](O)OC(F)(F)F	0.0
O=C[C@H](O)[C@H](O)OC(F)(F)F	25.4
O=C(COC(F)(F)F)C(O)O	25.6
COOC(=O)COC(F)(F)F	82.9

C8H7N5OS

isomer	relative enthalpy (kcal/mol)
COc1csc(/N=N/c2cnccn2)n1	0.0
COc1csc(/N=N\c2cnccn2)n1	9.8

C7H11NO3

isomer	relative enthalpy (kcal/mol)
CC(=O)CCC(=O)NC(C)=O	0.0
CC(=O)[C@H]1CCN(C(=O)O)C1	3.8
CC(=O)NCC(=O)/C=C(/C)O	8.3
CC(=O)O[C@H]1CC[C@@H]1C(N)=O	13.0
CCCC(=O)C(=O)CC(N)=O	13.7
COC(=O)C/C=C/CC(N)=O	14.8
COC(=O)[C@H]1CCN(C=O)C1	15.9
COC(=O)N1CC[C@H](C=O)C1	21.5
CC(=O)CC(=O)N(C)CC=O	26.1
CC(=O)N[C@H]1CO[C@@H](C=O)C1	26.5
CC(=O)CC(=O)C(=O)CCN	31.1
C#CCCOCOCC(N)=O	67.5